## Isomers (calculated, gas phase, 298.15 K)

### C15H25F2NO2S2 (±1.3 kJ/mol)

isomer: relative enthalpy (kJ/mol)
NS(=O)(=O)[C@H]1CC[C@H](CS[C@@]23CCCC[C@H]2CC3)[C@H]1C(F)F: 31
NS(=O)(=O)[C@H]1CC[C@H](CS[C@@]23CCCC[C@@H]2CC3)[C@H]1C(F)F: 1
NS(=O)(=O)[C@H]1CC[C@H](CS[C@]23CCCC[C@H]2CC3)[C@H]1C(F)F: 0
NS(=O)(=O)[C@H]1CC[C@H](CS[C@@]23CCCC[C@H]2CC3)[C@@H]1C(F)F: 29

### C7H13NO3 (±2 kJ/mol)

CC(=O)NC[C@H](CO)[C@H]1CO1: 119
CC(=O)C[C@H](CO)NC(C)=O: 0
CC(=O)N[C@H](CO)C[C@@H]1CO1: 118
CC(=O)C[C@H](CN)OC(C)=O: 11
CC(=O)C[C@H](CCCO)N=O: 270
CC(C)(C)C[C@H](N=O)C(=O)O: 202
CC(C)[C@H](CCC(=O)O)N=O: 186
CC(=O)CN(C=O)CCCO: 59

### C8H14N2OSi (±0.9 kJ/mol)

C[Si](C)(C)/C(=N\O)c1cc[nH]c1: 5
C[Si](C)(C)/C(=N/O)c1cc[nH]c1: 0

### C10H18BrNO3 (±3 kJ/mol)

CO[C@]1(Br)CCCC[C@H]1[C@H](/C=N\O)CO: 266
COC(=O)[C@H]1CCNC[C@@H](CO)[C@H](Br)C1: 125
CC(=O)O[C@H](CC(C)(C)C)C(=O)NCBr: 0